**Electron affinities of radicals, computed (isolated molecules, 298.15 K, ±1.9 kJ/mol)**

radical: anion | electron affinity (kJ/mol)
N[C](C(=O)O)C(=O)O: N[C-](C(=O)O)C(=O)O | 229.3
NC(C([O])=O)C(=O)O: NC(C(=O)[O-])C(=O)O | 450.1